## Conformers of C=C[C@@H](C[C@@H](C=C)NC(C)=O)c1cccs1, computed (gas phase, atoms numbered as in the SMILES, hydrogens last, machine-learned potential, ±0.1 kcal/mol)

| conformer | shape | ΔE (kcal/mol) |
| --- | --- | --- |
| 1 | C1-C2-C3-C4 118°; C2-C3-C4-C5 -159°; C3-C4-C5-C6 -180°; C4-C5-C6-C7 -112°; C4-C5-N8-C9 99° | 0.00 |
| 2 | C1-C2-C3-C4 -119°; C2-C3-C4-C5 -153°; C3-C4-C5-C6 -177°; C4-C5-C6-C7 0°; C4-C5-N8-C9 100° | 0.22 |
| 3 | C1-C2-C3-C4 123°; C2-C3-C4-C5 -64°; C3-C4-C5-C6 -56°; C4-C5-C6-C7 134°; C4-C5-N8-C9 89° | 0.72 |
| 4 | C1-C2-C3-C4 -3°; C2-C3-C4-C5 -176°; C3-C4-C5-C6 61°; C4-C5-C6-C7 -130°; C4-C5-N8-C9 153° | 0.73 |
| 5 | C1-C2-C3-C4 -1°; C2-C3-C4-C5 177°; C3-C4-C5-C6 68°; C4-C5-C6-C7 15°; C4-C5-N8-C9 76° | 1.30 |